## Bonds broken and formed, calculated (isolated molecules, 298.15 K, bond dissociation enthalpies in kJ/mol, ±2 kJ/mol)

O=C(O)COCC(=O)O + Br (hydrogen bromide) -> O=C(O)CBr + O=C(O)CO: ΔH -13 kJ/mol
  broken: C-O in O=C(O)COCC(=O)O 338, Br-H in Br (hydrogen bromide) 365
  formed: C-Br in O=C(O)CBr 260, O-H in O=C(O)CO 456

O=C(O)COCC(F)(F)F + Cl (hydrogen chloride) -> O=C(O)C(Cl)OCC(F)(F)F + [H][H] (hydrogen): ΔH 76 kJ/mol
  broken: C-H in O=C(O)COCC(F)(F)F 378, Cl-H in Cl (hydrogen chloride) 431
  formed: C-Cl in O=C(O)C(Cl)OCC(F)(F)F 298, H-H in [H][H] (hydrogen) 435

O=C(O)COCCl + O (water) -> O=C(O)COC(O)Cl + [H][H] (hydrogen): ΔH 51 kJ/mol
  broken: C-H in O=C(O)COCCl 409, O-H in O (water) 496
  formed: C-O in O=C(O)COC(O)Cl 419, H-H in [H][H] (hydrogen) 435

O=C(O)COCF + N (ammonia) -> NO (hydroxylamine) + O=CCOCF: ΔH 266 kJ/mol
  broken: O-C in O=C(O)COCF 456, N-H in N (ammonia) 449
  formed: O-N in NO (hydroxylamine) 266, C-H in O=CCOCF 373